Calculated positions (Å), a relaxed molecule. Atoms in no particular order

Positions:
H1 -1.113 -2.199 1.924
C2 -1.022 0.523 1.800
C3 1.042 -0.660 -2.479
C4 0.160 -1.113 3.383
H5 -0.671 -0.960 4.057
H6 1.307 -0.505 -1.433
O7 -1.450 0.471 0.419
O8 -1.138 0.933 -1.661
H9 -0.794 1.556 2.053
C10 -0.354 1.525 -2.696
C11 -0.105 -1.860 2.108
H12 0.670 -2.506 1.728
C13 -0.646 1.095 -0.429
H14 1.116 -1.246 3.865
H15 -1.900 0.195 2.352
H16 0.127 -1.252 -2.499
H17 0.026 2.495 -2.386
O18 1.522 1.090 -4.034
H19 1.847 -1.182 -2.988
C20 0.137 -0.378 2.072
H21 1.087 -0.039 1.685
H22 -1.027 1.649 -3.541
O23 0.358 1.701 -0.154
C24 0.822 0.668 -3.144

Bonds of each atom but hydrogen, with their lengths:
C2: O7 1.447, H9 1.088, H15 1.088, C20 1.493
C3: H6 1.090, H16 1.090, H19 1.086, C24 1.501
C4: H5 1.081, C11 1.501, H14 1.079, C20 1.503
O7: C2 1.447, C13 1.325
O8: C10 1.427, C13 1.336
C10: O8 1.427, H17 1.087, H22 1.087, C24 1.523
C11: H1 1.079, C4 1.501, H12 1.078, C20 1.502
C13: O7 1.325, O8 1.336, O23 1.205
O18: C24 1.208
C20: C2 1.493, C4 1.503, C11 1.502, H21 1.080
O23: C13 1.205
C24: C3 1.501, C10 1.523, O18 1.208

Double bonds: C13=O23, O18=C24

SMILES: CC(=O)COC(=O)OCC1CC1

Atoms in the order of the SMILES: C3, C24, O18, C10, O8, C13, O23, O7, C2, C20, C4, C11